# Calculated bond lengths and angles (isolated molecules, atoms numbered as in the SMILES, hydrogens last)

## CNS(=O)(=O)c1cccc(S)c1

bond: length (Å)
- C1-N2: 1.459
- N2-S3: 1.632
- S3=O4: 1.425
- S3=O5: 1.426
- S3-C6: 1.768
- C6:C7: 1.391
- C7:C8: 1.389
- C8:C9: 1.390
- C9:C10: 1.396
- C10-S11: 1.761
- C10:C12: 1.394
- C12:C6: 1.390

angle: value (degrees)
- C1-N2-S3: 118.6
- N2-S3-O4: 105.8
- N2-S3-O5: 106.7
- N2-S3-C6: 105.9
- O4-S3-O5: 122.6
- O4-S3-C6: 107.7
- O5-S3-C6: 107.1
- S3-C6-C7: 119.3
- S3-C6-C12: 119.0
- C7-C6-C12: 121.7
- C6-C7-C8: 118.6
- C7-C8-C9: 120.6
- C8-C9-C10: 120.4
- C9-C10-S11: 117.8

## NC(=O)[C@H]1N[C@]23CCC[C@H]2CN(C(N)=O)[C@@H]3O1

bond: length (Å)
- N1-C2: 1.357
- C2=O3: 1.211
- C2-C4: 1.522
- C4-N5: 1.444
- N5-C6: 1.464
- C6-C7: 1.522
- C7-C8: 1.524
- C8-C9: 1.533
- C9-C10: 1.546
- C10-C11: 1.526
- C11-N12: 1.458
- N12-C13: 1.374
- C13-N14: 1.384
- C13=O15: 1.216
- N12-C16: 1.428
- C16-O17: 1.432
- O17-C4: 1.436
- C10-C6: 1.552
- C16-C6: 1.556

angle: value (degrees)
- N1-C2-O3: 124.7
- N1-C2-C4: 114.0
- O3-C2-C4: 121.2
- C2-C4-N5: 111.8
- C2-C4-O17: 110.6
- N5-C4-O17: 106.0
- C4-N5-C6: 104.9
- N5-C6-C7: 113.6
- N5-C6-C10: 114.7
- N5-C6-C16: 104.5
- C7-C6-C10: 105.5
- C7-C6-C16: 113.1
- C10-C6-C16: 105.2
- C6-C7-C8: 103.0

## NC(=O)[C@H]1N[C@@]23CCC[C@@H]2CN(C(N)=O)[C@H]3O1

bond: length (Å)
- N1-C2: 1.348
- C2=O3: 1.215
- C2-C4: 1.537
- C4-N5: 1.452
- N5-C6: 1.477
- C6-C7: 1.530
- C7-C8: 1.526
- C8-C9: 1.530
- C9-C10: 1.532
- C10-C11: 1.529
- C11-N12: 1.454
- N12-C13: 1.390
- C13-N14: 1.369
- C13=O15: 1.217
- N12-C16: 1.448
- C16-O17: 1.409
- O17-C4: 1.417
- C10-C6: 1.552
- C16-C6: 1.552

angle: value (degrees)
- N1-C2-O3: 124.9
- N1-C2-C4: 114.4
- O3-C2-C4: 120.6
- C2-C4-N5: 114.1
- C2-C4-O17: 110.0
- N5-C4-O17: 106.8
- C4-N5-C6: 106.2
- N5-C6-C7: 112.5
- N5-C6-C10: 115.1
- N5-C6-C16: 103.2
- C7-C6-C10: 105.8
- C7-C6-C16: 114.6
- C10-C6-C16: 105.8
- C6-C7-C8: 104.3

## CCOc1snnc1/N=C/c1ncnnc1F

bond: length (Å)
- C1-C2: 1.504
- C2-O3: 1.449
- O3-C4: 1.323
- C4:S5: 1.706
- S5:N6: 1.704
- N6:N7: 1.275
- N7:C8: 1.371
- C8-N9: 1.384
- N9=C10: 1.280
- C10-C11: 1.464
- C11:N12: 1.326
- N12:C13: 1.338
- C13:N14: 1.324
- N14:N15: 1.339
- N15:C16: 1.303
- C16-F17: 1.321
- C8:C4: 1.389
- C16:C11: 1.410

angle: value (degrees)
- C1-C2-O3: 106.4
- C2-O3-C4: 118.9
- O3-C4-S5: 118.9
- O3-C4-C8: 133.3
- S5-C4-C8: 107.8
- C4-S5-N6: 92.5
- S5-N6-N7: 111.5
- N6-N7-C8: 115.2
- N7-C8-N9: 122.7
- N7-C8-C4: 113.1
- N9-C8-C4: 124.2
- C8-N9-C10: 119.1
- N9-C10-C11: 121.0
- C10-C11-N12: 116.4

## CCOc1snnc1/N=C\c1ncnnc1F

bond: length (Å)
- C1-C2: 1.505
- C2-O3: 1.436
- O3-C4: 1.326
- C4:S5: 1.705
- S5:N6: 1.701
- N6:N7: 1.282
- N7:C8: 1.361
- C8-N9: 1.387
- N9=C10: 1.276
- C10-C11: 1.486
- C11:N12: 1.320
- N12:C13: 1.343
- C13:N14: 1.322
- N14:N15: 1.342
- N15:C16: 1.300
- C16-F17: 1.324
- C8:C4: 1.385
- C16:C11: 1.406

angle: value (degrees)
- C1-C2-O3: 107.5
- C2-O3-C4: 115.9
- O3-C4-S5: 127.6
- O3-C4-C8: 124.6
- S5-C4-C8: 107.8
- C4-S5-N6: 92.4
- S5-N6-N7: 111.2
- N6-N7-C8: 115.3
- N7-C8-N9: 123.8
- N7-C8-C4: 113.3
- N9-C8-C4: 122.8
- C8-N9-C10: 121.6
- N9-C10-C11: 129.3
- C10-C11-N12: 117.0

## CO/C=C\C(=O)OCBr

bond: length (Å)
- C1-O2: 1.424
- O2-C3: 1.333
- C3=C4: 1.342
- C4-C5: 1.461
- C5=O6: 1.205
- C5-O7: 1.366
- O7-C8: 1.412
- C8-Br9: 1.923

angle: value (degrees)
- C1-O2-C3: 114.4
- O2-C3-C4: 124.5
- C3-C4-C5: 124.3
- C4-C5-O6: 128.0
- C4-C5-O7: 109.7
- O6-C5-O7: 122.3
- C5-O7-C8: 113.0
- O7-C8-Br9: 107.2